## Computed proton affinities (gas phase, 298.15 K, ±0.4 kcal/mol)

### CNc1cnoc1

ion formed: atom | proton affinity (kcal/mol)
- CNc1c[nH+]oc1: N | 209.1
- C[NH2+]c1cnoc1: N | 205.1

### CNc1cnon1

- CNc1cno[nH+]1: N | 203.4
- CNc1c[nH+]on1: N | 195.2
- C[NH2+]c1cnon1: N | 194.8

### CNc1cnsc1C

- CNc1c[nH+]sc1C: N | 221.3
- C[NH2+]c1cnsc1C: N | 212.6

### CNc1coc(CO)n1

- CNc1coc(CO)[nH+]1: N | 220.7
- C[NH2+]c1coc(CO)n1: N | 210.8